## Calculated isomers (gas phase, 298.15 K)

### C10H17F2NS (±3 kJ/mol)

| isomer | enthalpy above the lowest of these (kJ/mol) |
| --- | --- |
| C=C[C@H]1C[C@@](C(F)F)([C@H](C)N)CCS1 | 0.0 |
| CC[C@H]1[C@H]2CC[C@H]2S[C@H]1NCC(F)F | 25.5 |

### C7H11BrO2 (±0.8 kJ/mol)

| isomer | enthalpy above the lowest of these (kJ/mol) |
| --- | --- |
| O=C(O)[C@@H]1CC[C@@H](Br)CC1 | 0.0 |
| O=C(O)[C@@H]1CC[C@H](Br)CC1 | 1.3 |

### C12H10ClNO2 (±1.1 kJ/mol)

| isomer | enthalpy above the lowest of these (kJ/mol) |
| --- | --- |
| O/N=C(/Cc1ccc(Cl)cc1)c1ccco1 | 0.0 |
| O/N=C(\Cc1ccc(Cl)cc1)c1ccco1 | 4.3 |

### C8H7BN8O4S2 (±1.4 kJ/mol)

| isomer | enthalpy above the lowest of these (kJ/mol) |
| --- | --- |
| OB(O)n1nnc(O/C(CSc2cnsc2)=N/c2cnno2)n1 | 0.0 |
| OB(O)n1nnc(O/C(CSc2cnsc2)=N\c2cnno2)n1 | 7.2 |

### C6H10OS (±0.8 kJ/mol)

| isomer | enthalpy above the lowest of these (kJ/mol) |
| --- | --- |
| C=C(C)CO/C=C\S | 0.0 |
| C=C(C)CO/C=C/S | 12.7 |

### C15H14FN (±3 kJ/mol)

| isomer | enthalpy above the lowest of these (kJ/mol) |
| --- | --- |
| Cc1ccc(CC(=N)c2ccc(F)cc2)cc1 | 0.0 |
| Nc1ccc(/C=C/Cc2ccc(F)cc2)cc1 | 22.7 |
| Fc1ccc(/C=N/CCc2ccccc2)cc1 | 29.8 |
| Cc1ccc([C@H]2N[C@@H]2c2ccc(F)cc2)cc1 | 78.3 |
| Fc1ccc([C@H]2N[C@@H]2Cc2ccccc2)cc1 | 84.9 |
| Cc1ccc(N2C[C@H]2c2ccc(F)cc2)cc1 | 94.3 |

### C3H3F3O (±0.7 kJ/mol)

| isomer | enthalpy above the lowest of these (kJ/mol) |
| --- | --- |
| O/C=C\C(F)(F)F | 0.0 |
| O/C=C/C(F)(F)F | 1.7 |

### C9H12N4O2 (±3 kJ/mol)

| isomer | enthalpy above the lowest of these (kJ/mol) |
| --- | --- |
| NC(=O)[C@H](N)C(=O)NCc1ccncc1 | 0.0 |
| O=C(O[C@H]1NC[C@@H]2CC[C@@H]21)n1cncn1 | 187.7 |
| O=C(Oc1ccnnn1)N1CCCCC1 | 244.0 |